**Electron affinities of radicals, calculated (isolated molecules, 298.15 K, ±2 kJ/mol)**

{"radical": "[NH]c1ccc(-c2cc([SiH3])no2)cc1", "anion": "[NH-]c1ccc(-c2cc([SiH3])no2)cc1", "electron_affinity_kj_per_mol": 221}
{"radical": "[NH]c1ccc(-c2ccon2)cc1", "anion": "[NH-]c1ccc(-c2ccon2)cc1", "electron_affinity_kj_per_mol": 199}
{"radical": "[NH]c1ccno1", "anion": "[NH-]c1ccno1", "electron_affinity_kj_per_mol": 199}